# Proton affinities, calculated (gas phase, 298.15 K, machine-learned potential, ±0.5 kcal/mol)

## CSCC(=O)C=CCC(C)=O

ion formed: atom | proton affinity (kcal/mol)
- CSCC(=[OH+])C=CCC(C)=O: O | 216.9
- C[SH+]CC(=O)C=CCC(C)=O: S | 206.1

## CSCC(=O)C=CCCl

- C[SH+]CC(=O)C=CCCl: S | 203.6
- CSCC(=[OH+])C=CCCl: O | 203.5

## Cc1ccc(C=CC(=O)CC2CC2)cc1

- Cc1ccc(C=CC(=[OH+])CC2CC2)cc1: O | 221.6

## Cc1ccc(C=CC(=O)CCC#N)cc1

- Cc1ccc(C=CC(=[OH+])CCC#N)cc1: O | 206.5
- Cc1ccc(C=CC(=O)CCC#[NH+])cc1: N | 193.5

## Cc1ccc(CC(=O)C=CC(C)(C)C)cc1

- Cc1ccc(CC(=[OH+])C=CC(C)(C)C)cc1: O | 216.5

## N#CC=CC(=O)CC(F)F

- [NH+]#CC=CC(=O)CC(F)F: N | 190.3
- N#CC=CC(=[OH+])CC(F)F: O | 185.7

## N#CCC(=O)C=CO

- N#CCC(=[OH+])C=CO: O | 191.9
- [NH+]#CCC(=O)C=CO: N | 188.7

## N#CCC=CC(=O)C[N+](=O)[O-]

- N#CCC=CC(=[OH+])C[N+](=O)[O-]: O | 193.7
- [NH+]#CCC=CC(=O)C[N+](=O)[O-]: N | 190.9